Conformers, computed (isolated molecules, atoms numbered as in the SMILES, hydrogens last, ±0.1 kcal/mol):

CC(=O)N[C@@H](Cl)CCC1CC1

| conformer | shape | relative energy (kcal/mol) |
| --- | --- | --- |
| 1 | C1-C2-N4-C5 -172°; C2-N4-C5-Cl6 93°; N4-C5-C7-C8 65°; C5-C7-C8-C9 67°; C7-C8-C9-C10 -88° | 0.00 |
| 2 | C1-C2-N4-C5 -173°; C2-N4-C5-Cl6 86°; N4-C5-C7-C8 175°; C5-C7-C8-C9 -61°; C7-C8-C9-C10 161° | 0.09 |
| 3 | C1-C2-N4-C5 -176°; C2-N4-C5-Cl6 105°; N4-C5-C7-C8 60°; C5-C7-C8-C9 56°; C7-C8-C9-C10 147° | 0.29 |
| 4 | C1-C2-N4-C5 -173°; C2-N4-C5-Cl6 88°; N4-C5-C7-C8 176°; C5-C7-C8-C9 -177°; C7-C8-C9-C10 -83° | 0.59 |
| 5 | C1-C2-N4-C5 15°; C2-N4-C5-Cl6 75°; N4-C5-C7-C8 179°; C5-C7-C8-C9 -53°; C7-C8-C9-C10 -74° | 1.40 |

CC(=O)N[C@@H](Cl)CCN(C)C

| conformer | shape | relative energy (kcal/mol) |
| --- | --- | --- |
| 1 | C1-C2-N4-C5 -173°; C2-N4-C5-Cl6 85°; N4-C5-C7-C8 -61°; C5-C7-C8-N9 63°; C7-C8-N9-C10 -168°; hydrogen bond N4-H···N9 2.06 Å | 0.00 |
| 2 | C1-C2-N4-C5 12°; C2-N4-C5-Cl6 75°; N4-C5-C7-C8 -61°; C5-C7-C8-N9 63°; C7-C8-N9-C10 72°; hydrogen bond N4-H···N9 2.04 Å | 1.90 |
| 3 | C1-C2-N4-C5 12°; C2-N4-C5-Cl6 85°; N4-C5-C7-C8 63°; C5-C7-C8-N9 53°; C7-C8-N9-C10 -168° | 3.55 |
| 4 | C1-C2-N4-C5 -177°; C2-N4-C5-Cl6 154°; N4-C5-C7-C8 173°; C5-C7-C8-N9 -50°; C7-C8-N9-C10 172° | 3.89 |
| 5 | C1-C2-N4-C5 -171°; C2-N4-C5-Cl6 88°; N4-C5-C7-C8 66°; C5-C7-C8-N9 59°; C7-C8-N9-C10 72° | 3.97 |

CC(=O)N[C@@H](Cl)CCOc1ccccc1

| conformer | shape | relative energy (kcal/mol) |
| --- | --- | --- |
| 1 | C1-C2-N4-C5 -174°; C2-N4-C5-Cl6 88°; N4-C5-C7-C8 -63°; C5-C7-C8-O9 61°; C7-C8-O9-C10 76° | 0.00 |
| 2 | C1-C2-N4-C5 179°; C2-N4-C5-Cl6 88°; N4-C5-C7-C8 50°; C5-C7-C8-O9 -82°; C7-C8-O9-C10 170° | 1.05 |
| 3 | C1-C2-N4-C5 12°; C2-N4-C5-Cl6 75°; N4-C5-C7-C8 -66°; C5-C7-C8-O9 63°; C7-C8-O9-C10 -179° | 1.11 |
| 4 | C1-C2-N4-C5 14°; C2-N4-C5-Cl6 76°; N4-C5-C7-C8 174°; C5-C7-C8-O9 -61°; C7-C8-O9-C10 -179° | 1.54 |
| 5 | C1-C2-N4-C5 -178°; C2-N4-C5-Cl6 134°; N4-C5-C7-C8 65°; C5-C7-C8-O9 -180°; C7-C8-O9-C10 179° | 2.39 |

CC(=O)N[C@@H](Cl)CCc1ccc(C(F)(F)F)cc1

| conformer | shape | relative energy (kcal/mol) |
| --- | --- | --- |
| 1 | C1-C2-N4-C5 -178°; C2-N4-C5-Cl6 108°; N4-C5-C7-C8 71°; C5-C7-C8-C9 -66°; C7-C8-C9-C10 -67° | 0.00 |
| 2 | C1-C2-N4-C5 13°; C2-N4-C5-Cl6 79°; N4-C5-C7-C8 61°; C5-C7-C8-C9 55°; C7-C8-C9-C10 -107° | 0.92 |
| 3 | C1-C2-N4-C5 15°; C2-N4-C5-Cl6 76°; N4-C5-C7-C8 177°; C5-C7-C8-C9 -56°; C7-C8-C9-C10 105° | 1.10 |
| 4 | C1-C2-N4-C5 180°; C2-N4-C5-Cl6 153°; N4-C5-C7-C8 177°; C5-C7-C8-C9 -53°; C7-C8-C9-C10 -64° | 1.87 |
| 5 | C1-C2-N4-C5 -179°; C2-N4-C5-Cl6 149°; N4-C5-C7-C8 172°; C5-C7-C8-C9 -175°; C7-C8-C9-C10 87° | 2.16 |